Computed geometry (isolated molecules, Å, at the energy minimum):

24
C8H14N2
H 0.171 1.482 2.983
H -1.438 1.458 1.260
H -0.036 -2.537 -0.523
H 0.921 1.063 -0.673
H -0.675 1.662 -1.068
H 0.727 -0.376 -2.664
H -0.573 -1.562 -2.798
C -0.415 1.229 0.989
H 2.387 0.653 0.916
C -0.142 0.932 -0.453
H -2.363 -1.668 -1.045
H -2.656 0.072 -1.088
C -0.563 -0.476 -0.922
C 0.494 1.240 1.978
H -2.242 -0.720 0.437
N 2.685 1.035 2.867
H 0.152 -1.468 0.873
H 1.330 -1.424 -0.444
N 3.357 1.110 3.783
C -2.044 -0.710 -0.635
C 0.270 -1.538 -0.209
C -0.320 -0.568 -2.426
C 1.901 0.950 1.828
H -0.929 0.160 -2.964
SMILES: CC(C)(C)C/C=C\C=[N+]=[N-]

25
C8H16O
H -1.948 -1.617 -0.453
C -0.629 0.612 0.446
C 0.109 2.777 -0.512
H 0.417 -1.091 1.402
C 0.505 1.315 -0.325
H 2.154 0.220 0.584
H 2.596 1.797 -0.061
H 0.991 -0.380 -1.595
H -1.556 0.721 -0.123
H -0.822 2.859 -1.074
H 1.465 1.188 -2.259
H 0.012 -3.377 1.152
H -0.700 -3.844 -0.395
H 1.694 1.689 1.453
C -1.118 -1.836 0.211
H -2.244 -3.366 1.890
H -0.232 0.698 -2.269
H -0.769 1.144 1.393
H -0.032 3.269 0.452
C -0.874 -3.277 0.519
O -2.006 -3.893 1.124
C -0.399 -0.839 0.730
H 0.882 3.320 -1.059
C 0.694 0.664 -1.692
C 1.812 1.247 0.461
SMILES: CC(C)(C)C/C=C/CO

25
C8H16O
C -1.519 0.179 0.039
H -1.254 0.998 -0.632
H -1.028 -2.072 1.514
H -0.831 0.248 -2.857
H -1.654 -0.728 -0.553
H 0.522 1.159 2.648
H 0.723 -1.404 -0.055
C 1.462 0.560 -0.498
H -0.129 -1.304 2.827
C 0.884 -0.449 0.447
H 0.006 2.104 1.246
H -1.186 1.535 2.411
C -0.261 1.271 1.896
H -2.475 0.422 0.503
C 1.485 0.495 -1.834
H -1.819 -0.877 2.546
H 1.897 1.441 -0.039
H 1.922 1.321 -2.384
C -0.444 -0.022 1.105
H 1.608 -0.635 1.246
H 1.645 -0.941 -3.404
H 0.604 -1.452 -2.080
O -0.185 -0.120 -3.465
C 0.908 -0.594 -2.682
C -0.880 -1.135 2.054
SMILES: CC(C)(C)C/C=C\CO